**Computed conformers (isolated molecules, atoms numbered as in the SMILES, hydrogens last, ±0.4 kJ/mol)**

CC/C=N\OC(=O)CO

| conformer | shape | relative energy (kJ/mol) |
| --- | --- | --- |
| 1 | C1-C2-C3-N4 -83°; C3-N4-O5-C6 -179°; N4-O5-C6-O7 -180°; O5-C6-C8-O9 -180°; C6-C8-O9-H18 0°; hydrogen bond O9-H···O7 2.04 Å | 0.00 |
| 2 | C1-C2-C3-N4 85°; C3-N4-O5-C6 175°; N4-O5-C6-O7 -3°; O5-C6-C8-O9 177°; C6-C8-O9-H18 4°; hydrogen bond O9-H···O7 2.09 Å | 5.48 |
| 3 | C1-C2-C3-N4 84°; C3-N4-O5-C6 172°; N4-O5-C6-O7 -175°; O5-C6-C8-O9 59°; C6-C8-O9-H18 -68°; hydrogen bond O9-H···N4 2.08 Å | 10.76 |

COC(=O)c1ccc2ccc(O)cc2n1

| conformer | shape | relative energy (kJ/mol) |
| --- | --- | --- |
| 1 | C1-O2-C3-O4 0°; O2-C3-C5-C6 180°; C10-C11-O12-H23 -180° | 0.00 |
| 2 | C1-O2-C3-O4 0°; O2-C3-C5-C6 -180°; C10-C11-O12-H23 0° | 4.82 |
| 3 | C1-O2-C3-O4 0°; O2-C3-C5-C6 0°; C10-C11-O12-H23 180° | 5.59 |
| 4 | C1-O2-C3-O4 0°; O2-C3-C5-C6 0°; C10-C11-O12-H23 1° | 11.16 |

CC(C)/C=C/C=C\CN

| conformer | shape | relative energy (kJ/mol) |
| --- | --- | --- |
| 1 | C1-C2-C4-C5 119°; C4-C5-C6-C7 180°; C6-C7-C8-N9 124°; C7-C8-N9-H23 177° | 0.00 |
| 2 | C1-C2-C4-C5 2°; C4-C5-C6-C7 -180°; C6-C7-C8-N9 -114°; C7-C8-N9-H23 54° | 0.79 |
| 3 | C1-C2-C4-C5 -4°; C4-C5-C6-C7 179°; C6-C7-C8-N9 -125°; C7-C8-N9-H23 65° | 1.09 |
| 4 | C1-C2-C4-C5 -118°; C4-C5-C6-C7 180°; C6-C7-C8-N9 128°; C7-C8-N9-H23 59° | 5.70 |
| 5 | C1-C2-C4-C5 -3°; C4-C5-C6-C7 178°; C6-C7-C8-N9 127°; C7-C8-N9-H23 58° | 6.74 |

CC(C)/C=C\C=C\CN

| conformer | shape | relative energy (kJ/mol) |
| --- | --- | --- |
| 1 | C1-C2-C4-C5 -120°; C4-C5-C6-C7 180°; C6-C7-C8-N9 -124°; C7-C8-N9-H23 -177° | 0.00 |
| 2 | C1-C2-C4-C5 -119°; C4-C5-C6-C7 -180°; C6-C7-C8-N9 -116°; C7-C8-N9-H23 54° | 0.12 |
| 3 | C1-C2-C4-C5 -119°; C4-C5-C6-C7 -180°; C6-C7-C8-N9 -6°; C7-C8-N9-H23 -67° | 1.01 |
| 4 | C1-C2-C4-C5 -107°; C4-C5-C6-C7 42°; C6-C7-C8-N9 122°; C7-C8-N9-H23 -67° | 11.88 |
| 5 | C1-C2-C4-C5 63°; C4-C5-C6-C7 180°; C6-C7-C8-N9 116°; C7-C8-N9-H23 63° | 12.60 |